# Bond strengths, computed (gas phase, 298.15 K, some bonds left out, ±0.02 eV)

## O=C1OC(C(F)(F)F)CC1CO

bond  radicals formed                  bond dissociation enthalpy (eV)
C-C   O=C1[CH]CC(C(F)(F)F)O1 + [CH2]O  3.636
C-H   O=C1OC(C(F)(F)F)C[C]1CO + [H]    4.070
C-H   O=C1OC(C(F)(F)F)CC1[CH]O + [H]   4.115
C-C   O=C1O[CH]CC1CO + F[C](F)F        4.155
C-O   [CH2]C1CC(C(F)(F)F)OC1=O + [OH]  4.193
C-H   O=C1O[C](C(F)(F)F)CC1CO + [H]    4.291
C-H   O=C1OC(C(F)(F)F)[CH]C1CO + [H]   4.350
O-H   [O]CC1CC(C(F)(F)F)OC1=O + [H]    4.642
C-F   O=C1OC([C](F)F)CC1CO + [F]       5.526

## CC(=O)NCC(O)CN=[N+]=[N-]

bond  radicals formed                     bond dissociation enthalpy (eV)
C-N   [CH2]C(O)CNC(C)=O + [N]=[N+]=[N-]   3.226
C-C   CC(=O)NC[CH]O + [CH2]N=[N+]=[N-]    3.358
C-C   [CH2]NC(C)=O + [N-]=[N+]=NC[CH]O    3.621
C-C   [CH3] + [N-]=[N+]=NCC(O)CN[C]=O     3.918
C-H   CC(=O)NCC(O)[CH]N=[N+]=[N-] + [H]   4.015
C-H   CC(=O)NC[C](O)CN=[N+]=[N-] + [H]    4.038
C-H   CC(=O)N[CH]C(O)CN=[N+]=[N-] + [H]   4.104
C-N   C[C]=O + [N-]=[N+]=NCC(O)C[NH]      4.253
C-N   CC([NH])=O + [CH2]C(O)CN=[N+]=[N-]  4.295
C-H   [CH2]C(=O)NCC(O)CN=[N+]=[N-] + [H]  4.295
C-O   CC(=O)NC[CH]CN=[N+]=[N-] + [OH]     4.315
N-H   CC(=O)[N]CC(O)CN=[N+]=[N-] + [H]    4.696
O-H   CC(=O)NCC([O])CN=[N+]=[N-] + [H]    4.697

## CC(=O)OC1CC(C(C)C)C(=O)O1

bond  radicals formed                      bond dissociation enthalpy (eV)
C-C   CC(=O)OC1C[CH]C(=O)O1 + C[CH]C       3.630
C-C   C[CH]C1CC(OC(C)=O)OC1=O + [CH3]      3.819
C-O   CC([O])=O + CC(C)C1C[CH]OC1=O        3.956
C-H   CC(=O)OC1C[C](C(C)C)C(=O)O1 + [H]    3.970
C-C   [CH3] + CC(C)C1CC(O[C]=O)OC1=O       4.077
C-H   C[C](C)C1CC(OC(C)=O)OC1=O + [H]      4.194
C-O   C[C]=O + CC(C)C1CC([O])OC1=O         4.241
C-H   [CH2]C(=O)OC1CC(C(C)C)C(=O)O1 + [H]  4.273
C-H   CC(=O)OC1[CH]C(C(C)C)C(=O)O1 + [H]   4.329
C-H   CC(=O)O[C]1CC(C(C)C)C(=O)O1 + [H]    4.344
C-H   [CH2]C(C)C1CC(OC(C)=O)OC1=O + [H]    4.396

## C#CCC(C=O)C=CC=C

bond  radicals formed            bond dissociation enthalpy (eV)
C-C   C#C[CH2] + C=CC=C[CH]C=O   2.382
C-C   C#CC[CH]C=CC=C + [CH]=O    2.797
C-H   C#CC[C](C=O)C=CC=C + [H]   3.173
C-H   C#C[CH]C(C=O)C=CC=C + [H]  3.897
C-H   C#CCC([C]=O)C=CC=C + [H]   3.911
C-C   C#CC[CH]C=O + [CH]=CC=C    4.023
C-H   C#CCC(C=O)C=C[C]=C + [H]   4.351
C-H   C#CCC(C=O)C=[C]C=C + [H]   4.436
C-H   C#CCC([C]=CC=C)C=O + [H]   4.772
C-H   [CH]=CC=CC(C=O)CC#C + [H]  4.852
C-C   [CH]=CC(C=O)CC#C + [CH]=C  5.055
C-C   [C]#C + [CH2]C(C=O)C=CC=C  5.453
C-H   [C]#CCC(C=O)C=CC=C + [H]   5.785

## Nc1cccnc1C(=O)Nc1nncc2c1CCCCC2

bond  radicals formed                          bond dissociation enthalpy (eV)
C-H   Nc1cccnc1C(=O)Nc1nncc2c1CCCC[CH]2 + [H]  3.861
C-H   Nc1cccnc1C(=O)Nc1nncc2c1[CH]CCCC2 + [H]  3.934
C-N   Nc1cccnc1[C]=O + [NH]c1nncc2c1CCCCC2     3.954
N-H   [NH]c1cccnc1C(=O)Nc1nncc2c1CCCCC2 + [H]  4.185
C-H   Nc1cccnc1C(=O)Nc1nncc2c1CCC[CH]C2 + [H]  4.247
C-H   Nc1cccnc1C(=O)Nc1nncc2c1C[CH]CCC2 + [H]  4.259
C-H   Nc1cccnc1C(=O)Nc1nncc2c1CC[CH]CC2 + [H]  4.287
N-H   Nc1cccnc1C(=O)[N]c1nncc2c1CCCCC2 + [H]   4.467
C-C   Nc1[c]nccc1 + O=[C]Nc1nncc2c1CCCCC2      4.503
C-H   Nc1cc[c]nc1C(=O)Nc1nncc2c1CCCCC2 + [H]   4.724
C-H   Nc1cccnc1C(=O)Nc1nn[c]c2c1CCCCC2 + [H]   4.733
C-N   [NH2] + O=C(Nc1nncc2c1CCCCC2)c1[c]cccn1  4.770
C-N   [NH]C(=O)c1ncccc1N + [c]1nncc2c1CCCCC2   4.850
C-H   Nc1[c]ccnc1C(=O)Nc1nncc2c1CCCCC2 + [H]   4.898
C-H   Nc1c[c]cnc1C(=O)Nc1nncc2c1CCCCC2 + [H]   4.905

## C=CC(N)C(=O)NC

bond  radicals formed           bond dissociation enthalpy (eV)
C-C   C=C[CH]N + CN[C]=O        2.924
C-N   C=C[CH]C(=O)NC + [NH2]    3.118
C-H   C=C[C](N)C(=O)NC + [H]    3.267
C-C   [CH]=C + CNC(=O)[CH]N     3.654
C-H   [CH2]NC(=O)C(N)C=C + [H]  4.044
C-N   C=CC(N)C([NH])=O + [CH3]  4.235
C-N   C=CC(N)[C]=O + C[NH]      4.257
N-H   C=CC([NH])C(=O)NC + [H]   4.385
N-H   C=CC(N)C(=O)[N]C + [H]    4.747
C-H   [CH]=CC(N)C(=O)NC + [H]   4.792